Bond dissociation enthalpy by substituent, calculated (isolated molecules, 298.15 K, machine-learned potential, ±0.5 kcal/mol)

| substituent | molecule | product | bond dissociation enthalpy (kcal/mol) |
| --- | --- | --- | --- |
| H | C#CCC(=O)CC=O | C#CCC(=O)[CH]C=O + [H] | 90.4 |
| hydroxy | C#CCC(=O)CC(=O)O | C#CCC(=O)[CH]C(=O)O + [H] | 92.3 |
| formyl | C#CCC(=O)CC(=O)C=O | C#CCC(=O)[CH]C(=O)C=O + [H] | 92.6 |
| 4-chlorophenyl | C#CCC(=O)CC(=O)c1ccc(Cl)cc1 | C#CCC(=O)[CH]C(=O)c1ccc(Cl)cc1 + [H] | 92.9 |
| allyl | C#CCC(=O)CC(=O)CC=C | C#CCC(=O)[CH]C(=O)CC=C + [H] | 93.0 |
| fluoromethyl | C#CCC(=O)CC(=O)CF | C#CCC(=O)[CH]C(=O)CF + [H] | 93.0 |